Calculated conformers of CC[C@H]1CN[C@](CN)(C(=O)OC)[C@@H](NC(=O)c2nnno2)C[C@@H]1Cl (isolated molecules, atoms numbered as in the SMILES, hydrogens last, from a machine-learned potential, ±0.1 kcal/mol)

conformer: shape | ΔE (kcal/mol)
1: C1-C2-C3-C4 -58°; N5-C6-C7-N8 172°; C6-C7-N8-H36 69°; N5-C6-C9-O10 -138°; C6-C9-O11-C12 179° | 0.00
2: C1-C2-C3-C4 167°; N5-C6-C7-N8 51°; C6-C7-N8-H36 -172°; N5-C6-C9-O10 23°; C6-C9-O11-C12 -176° | 0.30
3: C1-C2-C3-C4 177°; N5-C6-C7-N8 172°; C6-C7-N8-H36 76°; N5-C6-C9-O10 142°; C6-C9-O11-C12 -171°; hydrogen bond N8-H···O10 2.30 Å; hydrogen bond N14-H···N8 2.07 Å | 0.45
4: C1-C2-C3-C4 162°; N5-C6-C7-N8 55°; C6-C7-N8-H36 -148°; N5-C6-C9-O10 135°; C6-C9-O11-C12 -173°; hydrogen bond N5-H···N8 2.23 Å | 0.84
5: C1-C2-C3-C4 161°; N5-C6-C7-N8 70°; C6-C7-N8-H36 -59°; N5-C6-C9-O10 -152°; C6-C9-O11-C12 177°; hydrogen bond N14-H···N8 2.19 Å | 1.53